## Conformers, calculated (gas phase, atoms numbered as in the SMILES, hydrogens last, from a machine-learned potential, ±0.1 kcal/mol)

### O=[N+]([O-])[C@H]1C[C@H](COc2ncn[nH]2)C[C@@H]2CCN[C@H]21

| conformer | shape | relative energy (kcal/mol) |
| --- | --- | --- |
| 1 | O1-N2-C4-C5 -12°; C5-C6-C7-O8 -64°; C6-C7-O8-C9 -179°; C7-O8-C9-N10 -1°; N2 on C4 axial; C7 on C6 equatorial; C16 on C15 equatorial; N18 on C19 equatorial; hydrogen bond N18-H···O3 2.13 Å | 0.00 |
| 2 | O1-N2-C4-C5 -11°; C5-C6-C7-O8 60°; C6-C7-O8-C9 80°; C7-O8-C9-N10 4°; N2 on C4 axial; C7 on C6 equatorial; C16 on C15 equatorial; N18 on C19 equatorial; hydrogen bond N18-H···O3 2.13 Å | 0.09 |
| 3 | O1-N2-C4-C5 -15°; C5-C6-C7-O8 63°; C6-C7-O8-C9 -103°; C7-O8-C9-N10 1°; N2 on C4 axial; C7 on C6 equatorial; C16 on C15 equatorial; N18 on C19 equatorial; hydrogen bond N18-H···O3 2.15 Å | 0.23 |
| 4 | O1-N2-C4-C5 -13°; C5-C6-C7-O8 174°; C6-C7-O8-C9 178°; C7-O8-C9-N10 -1°; N2 on C4 axial; C7 on C6 equatorial; C16 on C15 equatorial; N18 on C19 equatorial; hydrogen bond N18-H···O3 2.14 Å | 0.32 |
| 5 | O1-N2-C4-C5 -123°; C5-C6-C7-O8 63°; C6-C7-O8-C9 -176°; C7-O8-C9-N10 2°; N2 on C4 axial; C7 on C6 equatorial; C16 on C15 equatorial; N18 on C19 equatorial; hydrogen bond N18-H···O1 2.22 Å | 0.34 |

### CO[C@H](C)C(=O)O

| conformer | shape | relative energy (kcal/mol) |
| --- | --- | --- |
| 1 | C1-O2-C3-C4 -170°; O2-C3-C5-O6 13°; C3-C5-O7-H15 -178° | 0.00 |
| 2 | C1-O2-C3-C4 -79°; O2-C3-C5-O6 175°; C3-C5-O7-H15 1°; hydrogen bond O7-H···O2 1.88 Å | 0.09 |
| 3 | C1-O2-C3-C4 49°; O2-C3-C5-O6 159°; C3-C5-O7-H15 3°; hydrogen bond O7-H···O2 1.99 Å | 1.80 |
| 4 | C1-O2-C3-C4 53°; O2-C3-C5-O6 9°; C3-C5-O7-H15 179° | 2.04 |
| 5 | C1-O2-C3-C4 63°; O2-C3-C5-O6 142°; C3-C5-O7-H15 -178° | 2.48 |

### CC(=O)N[C@H]1COCO1

| conformer | shape | relative energy (kcal/mol) |
| --- | --- | --- |
| 1 | C1-C2-N4-C5 177°; C2-N4-C5-C6 76° | 0.00 |
| 2 | C1-C2-N4-C5 170°; C2-N4-C5-C6 67° | 0.56 |
| 3 | C1-C2-N4-C5 -171°; C2-N4-C5-C6 -60° | 0.88 |
| 4 | C1-C2-N4-C5 -14°; C2-N4-C5-C6 170° | 1.34 |
| 5 | C1-C2-N4-C5 -18°; C2-N4-C5-C6 176° | 1.43 |